# Isomers (computed, gas phase, 298.15 K)

## C8H7N5OS (±0.7 kcal/mol)

isomer: enthalpy above the lowest of these (kcal/mol)
Oc1cc(/N=C/Nc2ncns2)ccn1: 0.0
O=C(Nc1ccccc1)Nc1nnns1: 15.6
N#CC[C@H](c1cn[nH]c1)c1nc(O)ns1: 16.2
CSc1onc2nc([C@H](N)C#N)cnc12: 63.5

## C13H18N2O (±0.7 kcal/mol)

NC(=O)N1CCC(Cc2ccccc2)CC1: 0.0
C=CCCN(C)C(=O)Cc1ccc(N)cc1: 28.3
CC(=O)NCN[C@H](c1ccccc1)C1CC1: 34.1
CN(C)N1C[C@H](Cc2ccccc2)CC1=O: 38.3
O=C(c1ccccc1)[C@H]1CCCNCNC1: 38.7
CN(C)CC(=O)Nc1cccc(C2CC2)c1: 39.4

## C5H8O3 (±0.18 kcal/mol)

O=C[C@H](/C=C\O)CO: 0.0
O=C[C@H](/C=C/O)CO: 3.8

## C12H21BN2O5S (±0.9 kcal/mol)

C=C(C(=O)O)[C@H]1N(B(O)O)[C@H](OC)N[C@@H]2CSCC[C@]21C: 0.0
O=C(O[C@]1(B(O)O)CNCOC1)[C@H]1C[C@H]2CCS[C@@H]2CN1: 14.8

## C14H17OP (±0.3 kcal/mol)

C=C/C=C(/C(=O)Cc1ccccc1)P(C)C: 0.0
C=C/C=C(\C(=O)Cc1ccccc1)P(C)C: 0.7

## C6H10ClN (±0.4 kcal/mol)

NCC1=CCC[C@H]1Cl: 0.0
C=C(C)C/N=C/CCl: 16.9
CC#CC[C@H](Cl)CN: 25.7
CC#C[C@H](CN)CCl: 27.3
CN(C)C1=C[C@H](Cl)C1: 27.4

## C9H12N2 (±0.2 kcal/mol)

C[C@H]1N[C@@H]1c1ccc(N)cc1: 0.0
C[C@H]1N[C@H]1c1ccc(N)cc1: 0.0

## C13H21N3O3S (±0.3 kcal/mol)

OC/C(=N/O)[C@H]1CCC[C@H](CNc2cnoc2)SCC1: 0.0
OC/C(=N/O)[C@H]1CCC[C@@H](CNc2cnoc2)SCC1: 0.1
OC/C(=N\O)[C@H]1CCC[C@@H](CNc2cnoc2)SCC1: 1.0
OC/C(=N\O)[C@H]1CCC[C@H](CNc2cnoc2)SCC1: 1.3